**Geometry and vibrations (computed, gas phase, Å, at the energy minimum)**

C#Cc1n[nH]c(N(N)[C@@](C)(O)c2ocnc2C(C)(C)C)n1, C13H18N6O2:

39
C#Cc1n[nH]c(N(N)[C@@](C)(O)c2ocnc2C(C)(C)C)n1
C -1.189 -3.330 -3.998
C -1.349 -2.200 -3.612
C -1.530 -0.870 -3.137
N -1.752 0.146 -3.949
N -1.846 1.187 -3.079
C -1.689 0.757 -1.820
N -1.776 1.565 -0.713
N -1.712 2.932 -1.058
C -1.096 1.056 0.509
C -1.340 2.026 1.649
O -1.685 -0.154 0.868
C 0.388 0.886 0.237
O 0.891 1.799 -0.669
C 2.197 1.482 -0.776
N 2.568 0.498 -0.043
C 1.416 0.089 0.643
C 1.498 -1.081 1.598
C 2.961 -1.310 1.982
C 0.701 -0.816 2.878
C 0.970 -2.342 0.904
N -1.482 -0.548 -1.805
H -1.049 -4.324 -4.344
H -2.010 2.129 -3.383
H -2.329 3.443 -0.445
H -0.764 3.275 -0.950
H -2.411 2.190 1.760
H -0.829 2.973 1.490
H -0.954 1.576 2.559
H -1.623 -0.733 0.087
H 2.788 2.071 -1.454
H 3.390 -0.423 2.448
H 3.567 -1.555 1.113
H 3.014 -2.134 2.694
H -0.360 -0.709 2.672
H 0.833 -1.655 3.562
H 1.064 0.084 3.377
H -0.087 -2.251 0.667
H 1.103 -3.204 1.559
H 1.515 -2.526 -0.022

Frequencies (harmonic, cm-1): 23, 34, 58, 60, 107, 123, 143, 151, 155, 179, 214, 223, 236, 260, 265, 282, 292, 300, 326, 329, 342, 357, 375, 392, 396, 426, 436, 454, 476, 532, 540, 570, 584, 590, 614, 638, 662, 671, 677, 700, 730, 744, 759, 769, 842, 848, 895, 952, 954, 957, 968, 973, 998, 1022, 1025, 1058, 1063, 1082, 1105, 1135, 1149, 1156, 1172, 1198, 1246, 1250, 1255, 1268, 1319, 1323, 1337, 1361, 1381, 1398, 1401, 1406, 1431, 1459, 1483, 1488, 1491, 1496, 1497, 1505, 1508, 1512, 1527, 1534, 1569, 1613, 1627, 1691, 2191, 3030, 3035, 3040, 3056, 3098, 3108, 3113, 3134, 3138, 3142, 3149, 3158, 3278, 3463, 3478, 3571, 3596, 3690
Zero-point energy: 8.591 eV
Entropy at 298.15 K (vibrations below 60 cm^-1 counted as 60): 602.3 J/(mol K)
Rotational constants (GHz): 0.432, 0.267, 0.216

C#Cc1n[nH]c(N)c1OC(F)(F)F, C6H4F3N3O:

17
C#Cc1n[nH]c(N)c1OC(F)(F)F
C -2.674 2.048 -1.240
C -1.598 1.741 -0.792
C -0.341 1.322 -0.279
N 0.542 2.180 0.232
N 1.585 1.412 0.598
C 1.424 0.098 0.325
N 2.392 -0.846 0.661
C 0.173 0.008 -0.240
O -0.402 -1.130 -0.769
C -1.090 -1.891 0.112
F -1.625 -2.893 -0.555
F -0.286 -2.397 1.058
F -2.049 -1.220 0.733
H -3.619 2.331 -1.630
H 2.366 1.832 1.066
H 2.007 -1.778 0.668
H 3.195 -0.816 0.051

Frequencies (harmonic, cm-1): 40, 64, 101, 119, 125, 142, 233, 264, 334, 349, 410, 455, 463, 525, 536, 578, 590, 630, 637, 660, 678, 686, 731, 781, 789, 814, 926, 1062, 1149, 1185, 1203, 1265, 1277, 1313, 1352, 1432, 1492, 1549, 1644, 1684, 2187, 3464, 3537, 3631, 3675
Zero-point energy: 2.899 eV
Entropy at 298.15 K (vibrations below 60 cm^-1 counted as 60): 450.1 J/(mol K)
Rotational constants (GHz): 1.041, 0.783, 0.493